Heats of reaction (calculated, gas phase, 298.15 K, from a machine-learned potential, ±0.03 eV):

| reaction | type | heat of reaction (eV) |
| --- | --- | --- |
| C#Cc1cscc1CC + ClCl = C#Cc1cscc1CCCl + Cl | chlorination of a saturated carbon | -1.251 |
| C#Cc1cscc1CO = C#Cc1cscc1C=O + [H][H] | loss of hydrogen from the alcohol | 0.690 |
| C#Cc1cscc1CO + O[N+](=O)[O-] = C#Cc1c(CO)csc1[N+](=O)[O-] + O | nitration of the aromatic ring with nitric acid | -1.018 |
| C#Cc1cscc1F + [H][H] = C=Cc1cscc1F | hydrogenation of the C#C bond to C=C | -1.828 |
| C#Cc1cscc1F + ClCl = C#Cc1csc(Cl)c1F + Cl | chlorination of the aromatic ring | -1.010 |